Calculated electron affinities of radicals (isolated molecules, 298.15 K, machine-learned potential, ±2 kJ/mol):

| radical | anion | electron affinity (kJ/mol) |
| --- | --- | --- |
| [NH]c1cccc2cc(C3CC3)[nH]c12 | [NH-]c1cccc2cc(C3CC3)[nH]c12 | 150 |
| CC(C)[CH]C(=O)NCF | CC(C)[CH-]C(=O)NCF | 172 |
| Nc1cccc2c1[N]C(C1CC1)=C2 | Nc1cccc2cc(C3CC3)[n-]c12 | 223 |
| CCN=C[CH]C(=O)O | CCN=C[CH-]C(=O)O | 241 |
| CC(C)CC(=O)[N]CF | CC(C)CC(=O)[N-]CF | 300 |
| C1=c2cnccc2=N[N]1 | c1cc2n[n-]cc2cn1 | 310 |
| CCN=CCC([O])=O | CCN=CCC(=O)[O-] | 351 |